Bonds broken and formed (computed, gas phase, 298.15 K, bond dissociation enthalpies in kcal/mol, machine-learned potential, ±0.6 kcal/mol)

O=Cc1ccnc(C(=O)NC2CCCCC2)n1 + [H][H] -> O=Cc1ccncn1 + O=CNC1CCCCC1; broken C-C in O=Cc1ccnc(C(=O)NC2CCCCC2)n1 97.6, H-H in [H][H] 104.1; formed C-H in O=Cc1ccncn1 109.5, C-H in O=CNC1CCCCC1 93.9; ΔH 201.7 - 203.4 = -1.7 kcal/mol